# Conformers (calculated, isolated molecules, atoms numbered as in the SMILES, hydrogens last, machine-learned potential, ±0.1 kcal/mol)

## NN[C@@H]1Nc2cccnc2[C@@]1(NC[C@H]1CCCNC1)B(O)O

conformer: shape | energy above the lowest (kcal/mol)
1: H23-N1-N2-C3 -160°; N1-N2-C3-N4 62°; C10-C11-N12-C13 159°; C11-N12-C13-C14 165°; N12-C13-C14-C15 -65°; C13 on C14 equatorial; hydrogen bond O21-H···N9 2.18 Å | 0.00
2: H23-N1-N2-C3 -37°; N1-N2-C3-N4 -176°; C10-C11-N12-C13 -36°; C11-N12-C13-C14 -166°; N12-C13-C14-C15 175°; C13 on C14 equatorial; hydrogen bond O21-H···N9 1.95 Å | 0.68
3: H23-N1-N2-C3 76°; N1-N2-C3-N4 35°; C10-C11-N12-C13 40°; C11-N12-C13-C14 65°; N12-C13-C14-C15 56°; C13 on C14 equatorial; hydrogen bond N1-H···N12 2.30 Å; hydrogen bond O21-H···N9 2.11 Å | 3.37

## NN[C@@H]1Nc2cccnc2[C@]1(NC[C@@H]1CCCNC1)B(O)O

1: H23-N1-N2-C3 -148°; N1-N2-C3-N4 -63°; C10-C11-N12-C13 50°; C11-N12-C13-C14 -176°; N12-C13-C14-C15 -171°; C13 on C14 equatorial; hydrogen bond O22-H···N12 2.17 Å | 0.00
2: H23-N1-N2-C3 -157°; N1-N2-C3-N4 -151°; C10-C11-N12-C13 -74°; C11-N12-C13-C14 177°; N12-C13-C14-C15 -63°; C13 on C14 equatorial; hydrogen bond O22-H···N9 1.95 Å | 2.06
3: H23-N1-N2-C3 90°; N1-N2-C3-N4 -63°; C10-C11-N12-C13 45°; C11-N12-C13-C14 165°; N12-C13-C14-C15 58°; C13 on C14 equatorial; hydrogen bond O21-H···N12 2.28 Å | 2.54
4: H23-N1-N2-C3 81°; N1-N2-C3-N4 -65°; C10-C11-N12-C13 -74°; C11-N12-C13-C14 170°; N12-C13-C14-C15 -66°; C13 on C14 equatorial | 10.43

## NN[C@@H]1Nc2nnncc2CO1

1: H13-N1-N2-C3 157°; N1-N2-C3-N4 -173° | 0.00
2: H13-N1-N2-C3 -33°; N1-N2-C3-N4 -180° | 0.30
3: H13-N1-N2-C3 32°; N1-N2-C3-N4 70° | 0.32
4: H13-N1-N2-C3 91°; N1-N2-C3-N4 174° | 1.39

## NN[C@@H]1O[C@@H](C(=O)Nc2cccc(O)c2)[C@@H]1[C@H](F)n1cc(Cl)cn1

1: H25-N1-N2-C3 37°; N1-N2-C3-O4 -62°; O4-C5-C6-O7 174°; C5-C6-N8-C9 179°; C6-N8-C9-C10 -1°; hydrogen bond N8-H···O4 2.10 Å | 0.00
2: H25-N1-N2-C3 87°; N1-N2-C3-O4 -73°; O4-C5-C6-O7 177°; C5-C6-N8-C9 180°; C6-N8-C9-C10 -1°; hydrogen bond N2-H···N24 2.15 Å; hydrogen bond N8-H···O4 2.07 Å | 0.95
3: H25-N1-N2-C3 -82°; N1-N2-C3-O4 -63°; O4-C5-C6-O7 176°; C5-C6-N8-C9 179°; C6-N8-C9-C10 -2°; hydrogen bond N2-H···N24 2.20 Å; hydrogen bond N8-H···O4 2.09 Å | 1.70
4: H25-N1-N2-C3 34°; N1-N2-C3-O4 -161°; O4-C5-C6-O7 167°; C5-C6-N8-C9 -178°; C6-N8-C9-C10 -180°; hydrogen bond N8-H···O4 2.11 Å | 1.78
5: H25-N1-N2-C3 81°; N1-N2-C3-O4 -177°; O4-C5-C6-O7 167°; C5-C6-N8-C9 -179°; C6-N8-C9-C10 -179°; hydrogen bond N8-H···O4 2.09 Å | 2.16